Electron affinities of radicals, computed (gas phase, 298.15 K, machine-learned potential, ±0.5 kcal/mol)

| radical | anion | electron affinity (kcal/mol) |
| --- | --- | --- |
| [O]B(O)C(Cl)CCC(F)(F)F | [O-]B(O)C(Cl)CCC(F)(F)F | 87.2 |